Enthalpies of isomers of C18H33ClO2P2, computed (gas phase, 298.15 K, from a machine-learned potential, ±1.4 kJ/mol)

isomer,ΔH relative to the lowest isomer listed (kJ/mol)
C#C[C@@H](P(C)C)[C@@](C)(CCl)[C@H]1CO[C@](CCO)([C@@H](C)P(C)C)C1,13.6
C#C[C@@H](P(C)C)[C@](C)(CCl)[C@@H]1CO[C@@](CCO)([C@H](C)P(C)C)C1,12.7
C#C[C@@H](P(C)C)[C@@](C)(CCl)[C@H]1CO[C@](CCO)([C@H](C)P(C)C)C1,8.7
C#C[C@@H](P(C)C)[C@@](C)(CCl)[C@@H]1CO[C@](CCO)([C@@H](C)P(C)C)C1,0.0